## Deprotonation enthalpies of NC(=O)C=CC=C=O (computed, gas phase, 298.15 K, machine-learned potential, ±1.9 kJ/mol)

ion formed	atom	deprotonation enthalpy (kJ/mol)
[NH-]C(=O)C=CC=C=O	N	1479